Geometry of CSC1CSSC1, C4H8S3 (calculated, isolated molecules, Å, at the energy minimum):

15
CSC1CSSC1
S 1.64 -0.39 2.56
S 0.57 0.13 -1.50
H -1.40 0.98 0.79
H -1.58 1.25 -1.63
C 0.21 -0.37 0.20
C 1.51 -0.92 0.81
H -1.03 0.60 -3.17
C -1.11 0.40 -2.11
H 1.53 -2.00 0.74
H 0.24 1.65 1.00
C -0.37 0.75 1.06
H 2.38 -0.51 0.32
H -1.71 -0.50 -1.97
H -0.53 -1.18 0.16
S -0.36 0.10 2.74

Rotational constants (GHz): 3.244, 0.898, 0.739